**Computed bonds broken and formed (gas phase, 298.15 K, bond dissociation enthalpies in kJ/mol, ±1.8 kJ/mol)**

C=CC1C=CC1 + O (water) → C=CC1C=C(O)C1 + [H][H] (hydrogen): ΔH 51.3 kJ/mol
  broken: C-H in C=CC1C=CC1 466.7, O-H in O (water) 496.4
  formed: C-O in C=CC1C=C(O)C1 476.4, H-H in [H][H] (hydrogen) 435.4